Computed geometry (isolated molecules, Å, at the energy minimum)

19
C6H10N2O
N -1.987 2.127 0.980
H -1.241 -1.044 -0.313
C 0.933 1.248 -2.423
H 0.813 1.404 -3.484
H 1.397 2.103 0.330
C -0.457 -2.309 1.801
H -1.121 0.960 -2.079
H -1.460 -2.605 1.484
O -0.206 -0.959 1.474
C -0.125 1.005 -1.655
C -0.267 -0.740 0.088
H 0.275 -2.969 1.328
C -0.043 0.750 -0.166
H 1.928 1.291 -2.005
H 0.524 -1.288 -0.433
H -0.380 -2.398 2.880
N 1.260 1.101 0.368
H 1.301 0.815 1.339
C -1.144 1.507 0.486

Structure: C=C[C@@](N)(C#N)COC

13
C5H2F3NO2
C 0.801 -0.326 -0.079
F 2.487 -0.164 1.490
C 2.210 -0.663 0.288
F 2.402 -1.980 0.328
C -1.251 0.289 -0.346
C -0.173 0.336 0.580
N -0.929 -0.347 -1.447
H -3.274 0.688 -1.072
F 3.074 -0.154 -0.586
H -0.148 0.786 1.554
C -2.613 0.846 -0.209
O 0.380 -0.744 -1.286
O -2.966 1.434 0.784

Structure: O=Cc1cc(C(F)(F)F)on1

43
C13H19N7O4
N 3.609 3.776 2.605
H -2.469 2.286 1.495
N -2.711 -2.636 -3.805
C -1.708 2.033 0.759
N -2.206 -2.743 -1.638
H 1.254 -0.760 0.619
H -1.029 -0.999 0.050
H 0.281 -2.991 -0.369
C 1.842 1.531 1.677
C -3.083 -3.060 -2.582
H -1.294 -1.197 3.880
C -0.878 0.425 2.350
H -0.645 1.407 -1.735
C 2.668 2.867 3.368
O 4.559 4.174 3.254
C -0.049 -1.563 -1.738
H -1.320 2.969 0.352
O 3.359 4.037 1.447
C 1.149 -3.634 -2.109
H -3.992 -3.598 -2.387
C -2.308 1.186 -0.355
C -0.422 -0.495 -0.709
C 0.860 0.009 -0.040
H 0.677 2.160 0.075
N -1.287 -2.107 -2.345
O 1.583 2.513 2.586
C 0.659 1.302 0.752
H 3.274 2.021 3.673
H 0.303 -4.166 -2.556
H 1.781 -4.353 -1.594
H -2.867 0.356 0.085
C -1.097 -0.452 3.151
O 2.894 0.964 1.611
C -1.284 0.614 -1.334
H 2.312 3.448 4.210
N -0.599 1.402 1.472
H 0.474 -1.119 -2.588
N -1.556 -2.031 -3.633
N 0.757 -2.593 -1.169
H -3.030 1.804 -0.892
H -1.830 0.213 -2.189
H 1.635 0.184 -0.790
H 1.731 -3.185 -2.913

Structure: C#CN1CCC[C@@H]([C@@H](NC)n2ncnn2)C[C@@H]1C(=O)OC[N+](=O)[O-]

43
C13H19N7O4
O 4.149 -3.851 2.276
C 3.428 -1.718 2.756
C 2.633 -0.177 1.218
H -3.213 -2.636 1.004
C -0.773 0.248 -0.526
H 0.936 1.003 1.705
N 1.698 1.675 -0.087
C -2.007 -0.642 -0.340
H 0.940 -1.064 -0.520
C 1.386 0.582 0.805
C -4.598 1.041 -1.943
H -2.596 0.207 1.376
N 3.333 -3.004 1.962
N -3.118 -0.148 -1.177
H 0.163 2.543 -2.037
N -3.627 -0.829 -2.184
O 2.416 -0.843 2.396
H 0.052 -1.059 0.992
C 2.355 2.711 0.460
H -0.998 1.207 -0.047
H 2.610 2.138 -1.881
N -4.581 -0.078 -2.691
H -5.275 1.858 -2.105
O 3.661 -0.242 0.612
H 3.405 4.478 1.418
C -0.467 0.484 -2.007
C -3.499 -1.626 1.295
C 0.578 1.563 -2.281
C 1.886 1.413 -1.518
H 4.421 -1.331 2.553
H -4.413 -1.359 0.757
H -0.137 -0.465 -2.441
C 0.410 -0.421 0.186
N -2.384 -0.723 1.037
H 3.294 -1.999 3.793
H 2.328 0.425 -1.659
H -3.710 -1.628 2.361
N -3.687 1.029 -0.977
H -1.376 0.766 -2.538
H -1.821 -1.645 -0.727
C 2.916 3.648 0.976
H 0.798 1.564 -3.350
O 2.482 -3.097 1.100

Structure: C#CN1CCC[C@@H]([C@@H](NC)n2ncnn2)C[C@H]1C(=O)OC[N+](=O)[O-]

43
C13H19N7O4
H 0.125 2.918 0.132
C -1.650 1.430 -1.372
H -1.186 1.163 1.203
H -2.288 -1.348 -2.648
C 3.801 1.070 -0.801
N 0.133 -3.857 0.324
C -1.205 -3.935 0.205
H -0.973 -0.557 1.377
O 0.133 1.470 6.024
H -1.795 -4.739 0.604
C 1.206 0.978 2.074
H 2.094 1.181 4.415
N -0.638 -2.210 -0.742
H 0.375 -1.743 -3.812
H 1.351 3.170 -1.095
C 1.303 0.442 4.328
H 1.466 -0.417 4.966
O 1.106 0.002 3.030
H -0.618 -3.082 -3.220
H -2.215 2.064 -0.683
H -1.162 -2.105 -4.596
N -1.314 -1.103 -2.776
H 4.841 0.990 -0.993
O -0.886 1.278 4.113
C -1.407 0.103 -0.644
N 0.479 -2.748 -0.292
H 1.241 -0.564 0.624
H -2.397 -0.317 -0.436
H 0.080 1.652 -2.648
C -0.689 -0.935 -1.507
N -1.723 -2.911 -0.462
O 1.545 2.099 2.316
H -0.752 3.148 -2.262
C -0.740 0.287 0.727
H -2.294 1.243 -2.230
N 0.061 1.125 4.858
C 0.793 0.426 0.723
C 2.618 1.171 -0.583
C -0.420 2.195 -1.844
C -0.649 -2.071 -3.638
H 0.360 -0.677 -1.652
C 0.596 2.470 -0.746
N 1.295 1.241 -0.360

Structure: C#CN1CCC[C@@H]([C@H](NC)n2ncnn2)C[C@@H]1C(=O)OC[N+](=O)[O-]

18
C6H7N3O2
C -1.747 1.873 -2.578
C 1.306 -0.834 2.078
N 0.159 1.103 1.269
C -0.688 1.284 -1.701
H 0.571 -3.321 0.057
H 1.686 -3.334 1.355
C 0.693 -1.578 1.057
H 1.980 -1.290 2.787
N -0.143 -1.003 0.190
O -1.231 0.866 -0.521
H -2.504 1.121 -2.787
H 1.427 1.140 2.895
C 0.996 0.504 2.133
H -2.230 2.698 -2.060
C -0.338 0.293 0.361
O 0.476 1.177 -1.958
H -1.295 2.218 -3.501
N 0.883 -2.918 0.923

Structure: CC(=O)Oc1nccc(N)n1